Conformers of COc1cc(C)c2c(CO)c(C(=O)OCS(C)(=O)=O)ccc2c1, computed (gas phase, atoms numbered as in the SMILES, hydrogens last, from a machine-learned potential, ±0.1 kcal/mol)

conformer,shape,relative energy (kcal/mol)
1,C1-O2-C3-C4 179°; C7-C8-C9-O10 -95°; C8-C9-O10-H33 -70°; C8-C11-C12-O13 -32°; C11-C12-O14-C15 -178°; hydrogen bond O10-H···O13 2.05 Å,0.00
2,C1-O2-C3-C4 2°; C7-C8-C9-O10 -140°; C8-C9-O10-H33 -140°; C8-C11-C12-O13 -142°; C11-C12-O14-C15 177°; hydrogen bond O10-H···O19 1.92 Å,1.05
3,C1-O2-C3-C4 2°; C7-C8-C9-O10 95°; C8-C9-O10-H33 72°; C8-C11-C12-O13 29°; C11-C12-O14-C15 -174°; hydrogen bond O10-H···O13 2.05 Å,1.13
4,C1-O2-C3-C4 0°; C7-C8-C9-O10 93°; C8-C9-O10-H33 74°; C8-C11-C12-O13 33°; C11-C12-O14-C15 172°; hydrogen bond O10-H···O13 2.07 Å,1.53
5,C1-O2-C3-C4 0°; C7-C8-C9-O10 95°; C8-C9-O10-H33 72°; C8-C11-C12-O13 29°; C11-C12-O14-C15 -175°; hydrogen bond O10-H···O13 2.05 Å,2.14